Geometry and vibrations, computed (isolated molecules, Å, at the energy minimum):

CN1[C@H](F)C[C@](O)(NN)N[C@]2([Si](C)(C)CP(C)C)[C@H]([N+](=O)[O-])[C@]12N, C12H28FN6O3PSi:

52
CN1[C@H](F)C[C@](O)(NN)N[C@]2([Si](C)(C)CP(C)C)[C@H]([N+](=O)[O-])[C@]12N C12H28FN6O3PSi
C -2.6819 0.9316 -2.6311
N -1.4705 1.0134 -1.8296
C -1.4930 2.1168 -0.9111
F -1.4801 3.2825 -1.6668
C -0.3489 2.1247 0.0804
C 1.0684 1.9223 -0.4652
O 1.9257 1.7239 0.6580
N 1.4848 3.0633 -1.2570
N 1.6627 4.2042 -0.4128
N 1.2467 0.7897 -1.3382
C 0.4335 -0.3616 -1.0167
Si 1.1762 -1.5299 0.2997
C 0.5909 -3.2830 0.0132
C 3.0177 -1.4669 0.0415
C 0.8390 -0.9938 2.0699
P -0.8687 -0.8022 2.7059
C -0.5087 -0.3944 4.4581
C -1.3755 -2.5520 2.9122
C -0.2207 -1.1017 -2.1791
N -0.0620 -0.7749 -3.5998
O 0.4224 0.2917 -3.9486
O -0.4587 -1.6371 -4.3752
C -1.0643 -0.2354 -1.2682
N -1.9331 -0.9948 -0.4157
H -2.5874 0.1219 -3.3530
H -2.8099 1.8622 -3.1759
H -3.5789 0.7582 -2.0212
H -2.4418 2.1620 -0.3558
H -0.3776 3.0856 0.5946
H -0.5385 1.3563 0.8312
H 1.8707 2.5446 1.1620
H 2.3654 2.8097 -1.6913
H 1.2412 4.9934 -0.8815
H 2.6475 4.4040 -0.2940
H 1.0278 1.0946 -2.2809
H -0.4938 -3.3574 -0.0428
H 0.9356 -3.9182 0.8317
H 1.0144 -3.6846 -0.9095
H 3.3951 -0.4674 0.2510
H 3.2711 -1.7129 -0.9908
H 3.5205 -2.1826 0.6947
H 1.3251 -0.0192 2.1693
H 1.3859 -1.6946 2.7145
H -1.4364 -0.3813 5.0299
H 0.1751 -1.1191 4.9036
H -0.0600 0.5965 4.5167
H -1.5718 -2.9981 1.9392
H -0.6065 -3.1335 3.4247
H -2.2945 -2.5903 3.4966
H -0.3634 -2.1647 -2.0924
H -2.0941 -0.5192 0.4669
H -2.8225 -1.1821 -0.8613

Harmonic vibrations (cm^-1): 34, 38, 47, 55, 61, 82, 95, 101, 115, 124, 128, 155, 166, 168, 181, 186, 198, 198, 201, 205, 207, 217, 222, 236, 246, 250, 258, 279, 287, 296, 302, 320, 324, 344, 349, 373, 392, 412, 441, 459, 497, 506, 528, 567, 594, 598, 650, 668, 675, 697, 699, 708, 730, 731, 746, 763, 776, 788, 798, 803, 806, 810, 826, 832, 840, 848, 866, 883, 892, 914, 923, 935, 966, 969, 998, 1014, 1047, 1049, 1082, 1091, 1114, 1133, 1139, 1156, 1164, 1174, 1211, 1220, 1250, 1277, 1280, 1289, 1298, 1304, 1314, 1320, 1328, 1344, 1370, 1388, 1391, 1399, 1405, 1413, 1427, 1456, 1461, 1464, 1464, 1467, 1470, 1475, 1478, 1479, 1489, 1499, 1522, 1523, 1526, 1605, 1656, 1674, 2953, 2969, 2987, 3022, 3024, 3026, 3028, 3061, 3077, 3094, 3100, 3107, 3110, 3110, 3110, 3124, 3130, 3135, 3138, 3150, 3243, 3449, 3489, 3495, 3504, 3562, 3588, 3767
Zero-point energy: 1125.8 kJ/mol
Entropy at 298.15 K (vibrations below 60 cm^-1 counted as 60): 757.0 J/(mol K)
Rotational constants (GHz): 0.258, 0.186, 0.158

CN1[C@H](F)C[C@](O)(NN)N[C@@]2([Si](C)(C)CP(C)C)[C@H]([N+](=O)[O-])[C@@]12N, C12H28FN6O3PSi:

52
CN1[C@H](F)C[C@](O)(NN)N[C@@]2([Si](C)(C)CP(C)C)[C@H]([N+](=O)[O-])[C@@]12N C12H28FN6O3PSi
C 1.3483 -4.0346 -0.1573
N 1.4573 -2.6446 0.2578
C 1.9840 -2.4550 1.5522
F 1.1650 -3.0927 2.5355
C 2.0772 -1.0096 1.9921
C 2.7707 -0.0883 1.0021
O 4.0474 -0.5807 0.7428
N 2.9157 1.2198 1.6466
N 3.7594 2.0186 0.8148
N 2.0756 0.0464 -0.2965
C 0.6787 -0.3471 -0.3538
Si -0.5899 1.0158 0.1045
C 0.1169 2.5757 -0.6415
C -0.7305 1.2128 1.9628
C -2.3638 0.7199 -0.4361
P -3.3491 2.2814 -0.4970
C -5.0267 1.5579 -0.6890
C -3.0578 2.7575 -2.2474
C 0.4060 -1.3080 -1.4774
N -0.7673 -1.2011 -2.3611
O -0.8367 -0.2110 -3.0731
O -1.5710 -2.1233 -2.3575
C 0.3348 -1.8262 -0.0855
N -0.9643 -2.0759 0.4619
H 1.1262 -4.0717 -1.2227
H 0.5691 -4.5782 0.3826
H 2.3006 -4.5316 0.0181
H 2.9426 -2.9649 1.6176
H 1.0743 -0.6425 2.2045
H 2.6420 -0.9740 2.9200
H 4.5721 0.2140 0.5521
H 1.9923 1.6359 1.7076
H 4.1284 2.7686 1.3787
H 3.2473 2.3985 0.0254
H 2.6180 -0.5052 -0.9463
H -0.5538 3.4204 -0.4772
H 0.2761 2.4564 -1.7141
H 1.0796 2.8200 -0.1909
H -1.4950 1.9737 2.1400
H -1.0775 0.2866 2.4236
H 0.1693 1.5333 2.4864
H -2.4938 0.1900 -1.3789
H -2.8002 0.0922 0.3452
H -5.0499 0.8085 -1.4821
H -5.7389 2.3487 -0.9245
H -5.3337 1.0943 0.2475
H -3.2378 1.9176 -2.9209
H -3.7257 3.5773 -2.5108
H -2.0334 3.0996 -2.3822
H 1.2553 -1.6179 -2.0712
H -0.8796 -2.3629 1.4284
H -1.4540 -2.7943 -0.0556

Harmonic vibrations (cm^-1): 20, 32, 52, 63, 74, 82, 95, 97, 117, 127, 135, 152, 161, 174, 180, 191, 194, 198, 202, 207, 213, 217, 224, 227, 240, 250, 262, 279, 284, 302, 303, 317, 324, 339, 344, 369, 386, 402, 447, 458, 510, 548, 564, 574, 608, 622, 640, 651, 665, 686, 692, 700, 714, 718, 725, 757, 762, 769, 775, 786, 807, 819, 832, 837, 847, 855, 872, 887, 894, 912, 922, 943, 967, 969, 988, 1021, 1030, 1058, 1072, 1075, 1129, 1138, 1143, 1149, 1156, 1173, 1198, 1237, 1258, 1262, 1282, 1295, 1295, 1312, 1314, 1315, 1320, 1330, 1355, 1383, 1405, 1409, 1431, 1442, 1446, 1454, 1461, 1464, 1467, 1469, 1471, 1476, 1478, 1480, 1482, 1490, 1494, 1513, 1526, 1588, 1645, 1658, 3020, 3022, 3024, 3026, 3028, 3047, 3093, 3093, 3101, 3110, 3110, 3112, 3113, 3116, 3117, 3120, 3124, 3128, 3134, 3148, 3176, 3466, 3486, 3504, 3549, 3595, 3607, 3646
Zero-point energy: 1127.0 kJ/mol
Entropy at 298.15 K (vibrations below 60 cm^-1 counted as 60): 755.0 J/(mol K)
Rotational constants (GHz): 0.306, 0.159, 0.134

CN1[C@H](N)CC[C@H](Cl)[C@]2([Si](C)(C)C)C[C@H]12, C11H23ClN2Si:

38
CN1[C@H](N)CC[C@H](Cl)[C@]2([Si](C)(C)C)C[C@H]12 C11H23ClN2Si
C -2.6237 1.9421 -0.6382
N -1.3196 1.3324 -0.8762
C -0.2479 2.3131 -0.9653
N -0.5901 3.2177 -2.0553
C 1.0936 1.5974 -1.1726
C 0.9571 0.3935 -2.1078
C 0.7998 -0.8842 -1.2926
Cl 0.3815 -2.2517 -2.3943
C -0.1289 -0.8300 -0.0852
Si 0.6550 -1.5267 1.4707
C 1.3131 -3.2332 1.0962
C 2.0595 -0.4123 2.0084
C -0.5993 -1.6310 2.8531
C -1.6228 -1.0384 -0.2273
C -1.1080 0.3181 0.1167
H -3.3816 1.1617 -0.6648
H -2.6679 2.4345 0.3450
H -2.8326 2.6808 -1.4031
H -0.1890 2.9303 -0.0539
H 0.1060 3.9481 -2.1255
H -0.5816 2.7047 -2.9299
H 1.5045 1.2782 -0.2125
H 1.7937 2.3272 -1.5801
H 1.8377 0.2789 -2.7391
H 0.0961 0.5163 -2.7629
H 1.7944 -1.1574 -0.9377
H 1.7668 -3.6731 1.9859
H 2.0704 -3.2137 0.3114
H 0.5133 -3.8941 0.7602
H 2.8281 -0.3224 1.2389
H 2.5394 -0.8092 2.9047
H 1.6997 0.5915 2.2414
H -1.3935 -2.3430 2.6267
H -0.1061 -1.9705 3.7657
H -1.0611 -0.6672 3.0696
H -1.9955 -1.1361 -1.2373
H -2.1339 -1.6305 0.5184
H -1.2264 0.6583 1.1487

Harmonic vibrations (cm^-1): 29, 52, 74, 100, 122, 146, 153, 174, 178, 187, 196, 206, 211, 229, 237, 243, 262, 285, 296, 322, 353, 385, 406, 432, 473, 509, 549, 610, 638, 676, 678, 695, 700, 756, 765, 790, 800, 828, 854, 860, 861, 876, 894, 909, 938, 942, 1016, 1040, 1048, 1065, 1074, 1103, 1118, 1133, 1163, 1166, 1190, 1217, 1234, 1274, 1281, 1287, 1291, 1298, 1304, 1325, 1345, 1358, 1390, 1394, 1415, 1419, 1453, 1456, 1458, 1460, 1470, 1472, 1476, 1488, 1493, 1498, 1504, 1518, 1641, 2930, 2951, 3022, 3025, 3028, 3029, 3047, 3050, 3061, 3089, 3095, 3104, 3105, 3108, 3110, 3112, 3114, 3116, 3134, 3170, 3226, 3487, 3584
Zero-point energy: 866.7 kJ/mol
Entropy at 298.15 K (vibrations below 60 cm^-1 counted as 60): 569.6 J/(mol K)
Rotational constants (GHz): 0.631, 0.380, 0.321